**Conformers (computed, gas phase, atoms numbered as in the SMILES, hydrogens last, from a machine-learned potential, ±0.1 kcal/mol)**

C=CN1CCN(C(C)C)CC1

| conformer | shape | energy above the lowest (kcal/mol) |
| --- | --- | --- |
| 1 | C1-C2-N3-C4 9°; C5-N6-C7-C8 163° | 0.00 |
| 2 | C1-C2-N3-C4 9°; C5-N6-C7-C8 -53° | 0.02 |
| 3 | C1-C2-N3-C4 9°; C5-N6-C7-C8 61° | 0.29 |
| 4 | C1-C2-N3-C4 -8°; C5-N6-C7-C8 58° | 3.28 |
| 5 | C1-C2-N3-C4 -8°; C5-N6-C7-C8 -52° | 4.99 |

C=C/C(C)=N/C

| conformer | shape | energy above the lowest (kcal/mol) |
| --- | --- | --- |
| 1 | C1-C2-C3-C4 3° | 0.00 |
| 2 | C1-C2-C3-C4 -172° | 2.05 |